## Calculated reaction enthalpies from bond strengths (isolated molecules, 298.15 K, bond dissociation enthalpies in kJ/mol, machine-learned potential, ±2 kJ/mol)

C#CCCC(C)Br + OO (hydrogen peroxide) -> CC(Br)CO + C#CCO (hydroxymethylacetylene): ΔH -195 kJ/mol
  broken: C-C in C#CCCC(C)Br 323, O-O in OO (hydrogen peroxide) 210
  formed: C-O in CC(Br)CO 391, C-O in C#CCO (hydroxymethylacetylene) 337